## Computed electron affinities of radicals (gas phase, 298.15 K, ±2 kJ/mol)

{"radical": "CCOC(=O)[N]CC(C)C", "anion": "CCOC(=O)[N-]CC(C)C", "electron_affinity_kj_per_mol": 253.9}
{"radical": "CC(C)(C)C[SiH2][NH]", "anion": "CC(C)(C)C[SiH2][NH-]", "electron_affinity_kj_per_mol": 214.6}
{"radical": "COC(=O)[CH]C(O)C[N+](=O)[O-]", "anion": "COC(=O)[CH-]C(O)C[N+](=O)[O-]", "electron_affinity_kj_per_mol": 247.8}
{"radical": "COC(=O)CC([O])C[N+](=O)[O-]", "anion": "COC(=O)CC([O-])C[N+](=O)[O-]", "electron_affinity_kj_per_mol": 289.2}